Computed positions (Å), relaxed molecules. Atoms in no particular order

atom x y z
N1 0.360 -0.019 -1.153
H2 -0.251 -1.656 2.547
H3 -0.060 2.534 3.644
C4 0.463 -0.784 -2.377
H5 -0.384 1.356 -2.352
H6 -0.385 0.084 4.526
C7 -0.303 -0.109 -3.507
O8 -0.668 1.155 -3.259
S9 0.191 1.720 1.366
C10 0.070 0.012 1.214
C11 -0.148 -0.588 2.432
H12 0.122 -1.747 -0.037
C13 0.189 -0.656 -0.064
C14 -0.054 1.632 3.056
O15 -0.538 -0.659 -4.544
H16 0.108 -1.813 -2.289
C17 -0.220 0.346 3.494
H18 1.508 -0.811 -2.694

SMILES: O=C(O)C/N=C/c1cccs1

---

atom x y z
C1 -1.655 2.406 1.567
O2 1.372 -0.085 -2.411
H3 0.443 -2.463 -3.177
H4 0.611 1.063 2.192
O5 0.773 1.333 -0.388
O6 -1.504 2.860 0.240
H7 -2.127 0.388 1.012
C8 -1.494 0.902 1.739
O9 0.985 -3.555 -1.572
H10 1.738 -3.648 -0.986
C11 1.190 -2.425 -2.384
H12 -2.664 2.689 1.864
C13 0.594 -1.002 -0.378
C14 1.034 -1.118 -1.662
C15 -0.048 0.387 1.643
H16 -1.867 0.639 2.731
H17 0.017 -0.597 2.104
H18 0.317 -1.891 0.162
H19 2.171 -2.428 -2.864
H20 1.222 0.718 -1.846
H21 -0.621 2.608 -0.057
H22 -0.958 2.921 2.239
C23 0.470 0.295 0.231

SMILES: O=C(/C=C(\O)CO)CCCO

---

atom x y z
H1 -1.609 2.239 1.059
H2 -1.484 -2.756 -0.985
H3 -2.346 -3.580 0.336
N4 4.651 -0.646 -0.010
O5 -2.636 -1.296 1.475
C6 3.677 -0.747 -0.922
C7 -2.859 0.810 -0.050
H8 3.927 -1.294 -1.822
H9 -3.660 0.898 0.668
C10 0.794 1.115 0.649
C11 -0.300 0.963 -0.107
H12 -3.112 2.838 -0.889
C13 2.413 -0.198 -0.776
H14 0.729 1.723 1.545
C15 3.115 0.617 1.340
H16 -3.225 -2.971 -1.092
C17 4.352 0.033 1.099
H18 2.941 1.150 2.265
C19 -2.527 1.934 -0.955
O20 -2.738 -0.474 -0.619
C21 -2.599 -1.474 0.288
C22 2.101 0.506 0.390
H23 -0.264 0.342 -0.995
C24 -1.593 1.587 0.197
H25 -2.181 1.669 -1.943
H26 1.691 -0.316 -1.572
H27 5.143 0.116 1.833
C28 -2.404 -2.789 -0.403

SMILES: CC(=O)O[C@@H]1C[C@@H]1/C=C/c1ccncc1

---

atom x y z
H1 0.778 2.013 0.797
H2 -1.407 2.939 -0.655
O3 -1.668 0.949 -1.085
C4 -0.022 0.085 -0.012
C5 -1.005 1.956 -0.487
O6 1.847 -0.642 1.223
C7 0.902 -0.955 0.524
N8 0.595 -2.219 0.167
N9 -1.035 -0.238 -0.776
C10 0.050 1.483 0.211
H11 1.172 -2.967 0.501
H12 -0.208 -2.404 -0.406

SMILES: NC(=O)c1ccon1

---

atom x y z
O1 1.145 2.078 1.454
H2 0.543 -2.135 1.796
C3 0.374 1.422 -1.840
C4 -1.132 -0.837 0.216
O5 1.346 2.059 -2.156
H6 -2.126 -0.476 -0.013
H7 -0.174 0.807 -2.574
H8 0.492 3.406 0.095
H9 -0.142 -3.704 1.306
C10 -0.168 1.348 -0.422
H11 0.740 -2.707 0.121
H12 -1.224 1.639 -0.478
O13 -1.176 -2.113 0.642
H14 0.937 -0.401 0.335
C15 0.548 2.363 0.448
C16 -0.054 -0.057 0.084
C17 0.072 -2.691 0.985

SMILES: CO/C=C/C(C=O)C=O

---

atom x y z
C1 0.446 1.141 1.799
H2 1.502 0.688 -1.273
H3 -0.565 -0.675 2.506
N4 1.208 1.862 2.785
H5 1.452 -0.840 -2.154
H6 1.811 -0.832 -0.432
H7 0.904 -0.990 1.554
H8 -0.124 -2.503 -0.100
O9 1.370 3.063 2.614
H10 -2.144 0.106 -1.882
H11 -0.834 -0.254 -3.009
C12 1.207 -0.359 -1.206
O13 1.642 1.210 3.727
C14 -1.069 0.194 -2.043
C15 -0.179 1.553 0.695
H16 -1.738 -2.097 -0.692
H17 -0.819 1.255 -2.099
C18 -0.681 0.145 0.403
C19 -0.671 -1.977 -0.884
H20 -0.442 -2.458 -1.834
H21 -1.763 0.065 0.529
C22 -0.288 -0.500 -0.929
C23 0.074 -0.305 1.709
H24 -0.294 2.512 0.216

SMILES: CC(C)(C)[C@@H]1C=C([N+](=O)[O-])C1